Computed forces (±0.009 eV/Å), one bond to hydrogen stretched or pressed. Atoms in the order of the SMILES, hydrogens last

molecule                     bond    relaxed length (Å)  length (Å)  force on H, away from its neighbour (eV/Å)  energy above the relaxed shape (eV)
C=CO[C@@H](/C=C/C(=O)O)CC#N  C6–H18  1.080               1.187       -2.817                                      0.166